**Elephant cut from germanium, Ge76H68, heated, 1.5 ps at each temperature, calculated**

temperature (K),bonds left from before heating,pieces,outcome
300,100%,1,holds its shape
700,100%,1,holds its shape
1100,100%,1,holds its shape
1600,100%,1,holds its shape
2200,90%,2,loses a piece

Pieces at the end of 2200 K: Ge76H67 and H


**Mushroom cut from copper, Cu32**

Root-mean-square spreads of the atoms along three axes (Å): as cut 3.0 × 1.9 × 1.8, relaxed 2.2 × 1.9 × 1.7

Energy released: 7.5 eV, error not measured


**Windmill cut from calcium oxide, Ca20O20, heated, 1.5 ps at each temperature**

| temperature (K) | bonds left from before heating | pieces | outcome |
| --- | --- | --- | --- |
| 300 | 100% | 1 | bends but holds |
| 700 | 99% | 1 | bends but holds |
| 1100 | 89% | 1 | bends but holds |
| 1600 | 87% | 1 | bends but holds |
| 2200 | 77% | 1 | rearranges |